# Calculated bond dissociation enthalpy by substituent (gas phase, 298.15 K, ±0.5 kcal/mol)

substituent: molecule; product; bond dissociation enthalpy (kcal/mol)
isopropyl: CCc1ccccc1C(C)C; CCc1ccc[c]c1C(C)C + [H]; 111.2
dimethylamino: CCc1ccccc1N(C)C; CCc1ccc[c]c1N(C)C + [H]; 111.8
aminomethyl: CCc1ccccc1CN; CCc1ccc[c]c1CN + [H]; 112.1
methoxy: CCc1ccccc1OC; CCc1ccc[c]c1OC + [H]; 112.2
hydroxy: CCc1ccccc1O; CCc1ccc[c]c1O + [H]; 113.0
carboxy: CCc1ccccc1C(=O)O; CCc1ccc[c]c1C(=O)O + [H]; 113.1
methylsulfonyl: CCc1ccccc1S(C)(=O)=O; CCc1ccc[c]c1S(C)(=O)=O + [H]; 113.9
chloro: CCc1ccccc1Cl; CCc1ccc[c]c1Cl + [H]; 114.1